Computed positions (Å), relaxed positions (Å), forces (eV/Å, ±0.009) and work on the way back, half of force times distance (eV), distorted molecules. Atoms in the order of the SMILES, hydrogens last

C=C[C@@H](S/C=C/CCl)c1ccc(N)cc1

atom x y z x0 y0 z0 Fx Fy Fz work
C1 2.373 0.451 -3.398 2.344 0.490 -3.370 2.382 0.066 -4.608 -0.098
C2 1.751 0.908 -2.433 1.697 0.968 -2.309 -3.197 2.009 8.669 0.684
C3 1.312 0.241 -0.967 1.278 0.117 -1.147 -2.207 -5.859 -9.149 1.224
S4 2.301 0.638 0.268 2.327 0.638 0.268 2.043 1.176 3.079 0.027
C5 1.534 -0.272 1.559 1.585 -0.258 1.571 4.289 -0.944 2.339 0.117
C6 2.349 -0.801 2.606 2.281 -0.755 2.597 -8.661 0.896 -2.967 0.328
C7 1.624 -1.344 3.768 1.610 -1.379 3.766 0.601 -0.652 1.367 0.006
Cl8 2.007 -3.151 3.987 2.103 -3.100 3.949 0.486 0.552 0.265 0.032
C9 -0.205 0.347 -0.953 -0.194 0.232 -0.853 2.079 -7.360 0.711 0.470
C10 -1.056 -0.854 -0.905 -1.022 -0.878 -0.989 6.208 -1.249 -3.639 0.273
C11 -2.355 -0.802 -0.784 -2.387 -0.796 -0.744 -2.352 -3.746 -0.365 0.019
C12 -2.923 0.270 -0.329 -2.960 0.412 -0.349 -4.332 11.397 2.385 0.865
N13 -4.349 0.486 0.037 -4.318 0.491 -0.037 4.028 -0.893 1.061 0.021
C14 -2.236 1.574 -0.266 -2.132 1.530 -0.204 5.020 -5.606 -0.904 0.356
C15 -0.720 1.394 -0.491 -0.771 1.438 -0.452 -5.403 9.559 2.556 0.398
H16 2.554 -0.537 -3.469 2.609 -0.557 -3.440 0.926 -3.249 -0.265 0.054
H17 2.718 1.076 -4.205 2.623 1.131 -4.194 -0.196 0.088 -0.211 0.011
H18 1.493 1.893 -2.219 1.442 2.019 -2.250 -0.111 2.087 -0.805 0.147
H19 1.429 -0.968 -1.408 1.520 -0.924 -1.364 0.093 2.628 1.783 0.101
H20 0.490 -0.317 1.530 0.502 -0.332 1.545 -1.417 -0.317 0.120 -0.005
H21 3.301 -0.616 2.605 3.363 -0.705 2.609 5.352 0.638 0.117 0.138
H22 1.909 -0.754 4.698 1.884 -0.899 4.701 -0.476 -1.207 -0.879 0.092
H23 0.555 -1.514 3.680 0.530 -1.371 3.656 0.043 1.111 -0.277 0.082
H24 -0.550 -1.794 -1.353 -0.596 -1.826 -1.294 -0.921 1.401 1.036 0.029
H25 -3.093 -1.565 -0.970 -3.009 -1.676 -0.849 0.600 -1.022 -0.040 0.080
H26 -4.716 1.394 -0.041 -4.713 1.411 -0.126 0.199 1.221 -0.219 0.020
H27 -4.922 -0.122 -0.398 -4.890 -0.202 -0.489 -2.332 -2.494 -1.567 0.134
H28 -2.517 2.511 0.067 -2.560 2.472 0.112 -1.238 1.329 0.643 0.015
H29 -0.028 2.324 -0.329 -0.147 2.310 -0.312 -1.509 -1.557 -0.235 0.099

Sum of the work: 5.720 eV. Energy above the relaxed shape: 5.745 eV

OCC/C=N/CB(O)O

atom x y z x0 y0 z0 Fx Fy Fz work
O1 -0.843 1.866 -0.584 -0.825 1.882 -0.559 1.245 -0.182 1.124 0.024
C2 0.570 2.097 -0.807 0.568 2.080 -0.819 -0.297 0.610 -0.566 -0.001
C3 1.327 1.649 0.419 1.325 1.652 0.417 -0.488 0.544 0.234 0.001
C4 1.102 0.207 0.709 1.089 0.202 0.737 -0.014 -0.546 2.159 0.032
N5 0.759 -0.638 -0.152 0.755 -0.611 -0.172 -0.129 -0.275 -0.883 0.005
C6 0.336 -1.974 0.245 0.317 -1.936 0.215 -0.569 0.798 -0.596 0.030
B7 -1.270 -2.001 0.102 -1.266 -1.985 0.085 0.546 1.647 -0.352 0.017
O8 -1.996 -0.859 -0.168 -2.005 -0.879 -0.172 -0.589 -2.275 0.447 0.025
O9 -1.902 -3.163 0.240 -1.890 -3.184 0.264 1.479 -1.269 0.397 0.027
H10 -1.335 2.230 -1.292 -1.323 2.227 -1.301 -0.527 0.499 -0.980 0.000
H11 0.877 1.493 -1.662 0.878 1.478 -1.673 0.092 0.034 0.009 0.000
H12 0.799 3.175 -1.039 0.763 3.134 -1.027 -0.437 -0.924 0.327 0.029
H13 2.377 1.842 0.274 2.393 1.839 0.275 0.502 0.052 -0.126 0.004
H14 1.037 2.253 1.301 1.007 2.258 1.267 -0.010 -0.345 -0.431 0.007
H15 1.173 -0.092 1.804 1.165 -0.107 1.786 0.020 0.256 -0.956 0.007
H16 0.627 -2.195 1.264 0.612 -2.200 1.241 0.194 -0.318 0.392 -0.005
H17 0.766 -2.689 -0.459 0.757 -2.677 -0.453 0.011 -0.075 0.254 0.000
H18 -1.465 -0.103 -0.293 -1.480 -0.074 -0.296 1.039 1.588 -0.246 0.016
H19 -2.820 -3.098 0.158 -2.842 -3.097 0.181 -2.068 0.178 -0.206 0.020

Sum of the work: 0.236 eV. Energy above the relaxed shape: 0.234 eV